Geometry and vibrations (calculated, gas phase, Å, at the energy minimum)

CS(=O)(=O)[C@@H]1CC[C@@H](O[C@@H]2SC[C@H](S)[C@@H]3CCCC[C@@]23NN)C1, C15H28N2O3S3

Harmonic vibrations (cm^-1): 18, 24, 35, 60, 65, 97, 110, 120, 134, 142, 162, 186, 190, 193, 209, 224, 241, 246, 262, 292, 296, 316, 318, 322, 341, 354, 364, 371, 386, 426, 434, 464, 499, 505, 513, 530, 563, 616, 634, 650, 659, 675, 741, 759, 769, 794, 806, 812, 846, 848, 879, 892, 909, 923, 928, 938, 945, 948, 962, 965, 970, 978, 994, 1002, 1017, 1030, 1050, 1066, 1084, 1088, 1094, 1096, 1103, 1117, 1137, 1168, 1173, 1179, 1189, 1199, 1210, 1222, 1228, 1238, 1255, 1269, 1282, 1288, 1293, 1306, 1316, 1318, 1325, 1330, 1336, 1344, 1350, 1353, 1364, 1367, 1369, 1374, 1377, 1385, 1393, 1407, 1410, 1458, 1463, 1463, 1473, 1482, 1483, 1494, 1497, 1499, 1511, 1538, 1665, 2668, 2970, 2994, 3012, 3017, 3018, 3031, 3034, 3038, 3041, 3061, 3062, 3069, 3071, 3075, 3079, 3086, 3091, 3115, 3119, 3119, 3132, 3138, 3168, 3175, 3458, 3500, 3540
Zero-point energy: 273.4 kcal/mol
Entropy at 298.15 K (vibrations below 60 cm^-1 counted as 60): 670.3 J/(mol K)
Rotational constants (GHz): 0.425, 0.111, 0.100

51
CS(=O)(=O)[C@@H]1CC[C@@H](O[C@@H]2SC[C@H](S)[C@@H]3CCCC[C@@]23NN)C1
C 5.011 0.686 3.419
S 4.730 0.879 1.684
O 4.754 2.283 1.389
O 5.621 -0.006 0.985
C 3.068 0.292 1.452
C 2.937 -1.235 1.651
C 2.614 -1.783 0.256
C 1.842 -0.652 -0.395
O 0.544 -0.664 0.208
C -0.330 0.360 -0.209
S -0.477 1.528 1.175
C -1.532 2.712 0.319
C -2.834 2.089 -0.172
S -3.979 1.733 1.195
C -2.576 0.944 -1.166
C -3.867 0.437 -1.809
C -3.589 -0.536 -2.949
C -2.689 -1.677 -2.492
C -1.403 -1.142 -1.878
C -1.678 -0.222 -0.671
N -2.342 -0.904 0.445
N -1.806 -2.256 0.653
C 2.649 0.580 -0.003
H 4.313 1.317 3.961
H 4.902 -0.359 3.694
H 6.033 1.016 3.590
H 2.449 0.857 2.149
H 2.120 -1.438 2.340
H 3.845 -1.680 2.054
H 2.045 -2.710 0.278
H 3.535 -1.947 -0.305
H 1.733 -0.758 -1.477
H 0.103 0.900 -1.061
H -1.732 3.517 1.023
H -0.980 3.125 -0.531
H -3.368 2.863 -0.732
H -3.208 0.788 1.752
H -1.992 1.410 -1.973
H -4.431 1.298 -2.175
H -4.505 -0.032 -1.056
H -3.097 0.001 -3.765
H -4.529 -0.923 -3.346
H -2.449 -2.329 -3.333
H -3.204 -2.298 -1.755
H -0.761 -1.964 -1.569
H -0.856 -0.561 -2.630
H -3.298 -1.066 0.153
H -2.153 -2.508 1.574
H -0.811 -2.112 0.795
H 3.526 0.632 -0.651
H 2.103 1.516 -0.091

CCOc1nccc(/C=N\O)c1S, C8H10N2O2S

Harmonic vibrations (cm^-1): 35, 61, 94, 111, 126, 166, 189, 230, 254, 257, 287, 303, 337, 408, 433, 473, 504, 522, 556, 654, 707, 764, 780, 819, 831, 856, 879, 912, 936, 946, 978, 1031, 1071, 1105, 1140, 1165, 1188, 1272, 1290, 1302, 1343, 1352, 1378, 1393, 1422, 1454, 1494, 1496, 1508, 1529, 1588, 1630, 1693, 2727, 3050, 3065, 3108, 3132, 3138, 3170, 3189, 3250, 3839
Zero-point energy: 110.0 kcal/mol
Entropy at 298.15 K (vibrations below 60 cm^-1 counted as 60): 475.3 J/(mol K)
Rotational constants (GHz): 1.392, 0.419, 0.331

23
CCOc1nccc(/C=N\O)c1S
C -3.524 1.223 -1.715
C -2.429 0.200 -1.551
O -1.546 0.701 -0.537
C -0.470 -0.055 -0.245
N -0.287 -1.192 -0.877
C 0.799 -1.919 -0.557
C 1.716 -1.533 0.393
C 1.515 -0.323 1.075
C 2.391 0.134 2.166
N 3.659 0.020 2.303
O 4.268 -0.624 1.224
C 0.398 0.443 0.753
S 0.109 1.992 1.535
H -4.069 1.357 -0.782
H -4.225 0.891 -2.479
H -3.112 2.183 -2.018
H -2.815 -0.769 -1.239
H -1.864 0.053 -2.471
H 0.920 -2.847 -1.098
H 2.570 -2.149 0.616
H 1.926 0.658 2.992
H 5.196 -0.581 1.466
H -1.126 2.137 1.047